Computed enthalpies of isomers (isolated molecules, 298.15 K)

C9H10FN (±0.2 kcal/mol)

isomer: relative enthalpy (kcal/mol)
FC[C@@H]1C[C@H]1c1ccncc1: 0.0
FC[C@@H]1C[C@@H]1c1ccncc1: 1.0

C15H25F4NO3Si (±0.3 kcal/mol)

C[Si](C)(C)CC(=O)[C@@H]1CC[C@@H](O)[C@@]1(F)NC[C@@H]1C[C@@H](C(F)(F)F)O1: 0.0
C[Si](C)(C)CC(=O)[C@@H]1CC[C@@H](O)[C@@]1(F)NC[C@H]1C[C@@H](C(F)(F)F)O1: 0.1
C[Si](C)(C)CC(=O)[C@@H]1CC[C@@H](O)[C@@]1(F)NC[C@@H]1C[C@H](C(F)(F)F)O1: 1.3
C[Si](C)(C)CC(=O)[C@@H]1CC[C@@H](O)[C@]1(F)NC[C@@H]1C[C@H](C(F)(F)F)O1: 2.4

C6H9NO2S (±0.2 kcal/mol)

O/N=C/[C@@H]1C[C@@H]2SCO[C@H]12: 0.0
O/N=C/[C@@H]1C[C@@H]2SCO[C@@H]12: 22.9
O/N=C\[C@@H]1C[C@@H]2SCO[C@H]12: 1.5
O/N=C\[C@@H]1C[C@@H]2SCO[C@@H]12: 23.2

C8H9NO3 (±0.5 kcal/mol)

COC(=O)c1ccncc1OC: 12.8
COC(=O)c1cncc(CO)c1: 1.6
CC(=O)Oc1cncc(CO)c1: 1.8
COC(=O)c1cnccc1CO: 0.0

C4H9BO4 (±0.4 kcal/mol)

CO[C@@H](O)/C=C\B(O)O: 36.7
OB(O)C[C@@H](O)[C@H]1CO1: 41.6
O=C(O)CCCB(O)O: 0.0
CC(=O)C[C@@H](O)B(O)O: 15.0
COC(=O)CCB(O)O: 7.0
OC/C=C/OCB(O)O: 43.1

C13H28N4O4 (±0.3 kcal/mol)

CO[C@@]1(O)[C@H](CNC(=O)CNO)[C@H](N(C)C)C[C@@H]1N(C)C: 0.0
CO[C@@]1(O)[C@@H](N(C)C)C[C@H](N(C)C)[C@@H]1CNC(=O)CNO: 7.1
CO[C@@]1(O)[C@@H](CNC(=O)CNO)[C@@H](N(C)C)C[C@H]1N(C)C: 7.3
CO[C@@]1(O)[C@@H](CNC(=O)CNO)[C@H](N(C)C)C[C@H]1N(C)C: 4.9

C11H9BN4O5S (±0.3 kcal/mol)

N#Cc1nc2c(B(O)OCO)cc(/C=N\O/C=N/O)cc2s1: 5.1
N#Cc1nc2c(B(O)OCO)cc(/C=N/O/C=N/O)cc2s1: 5.0
N#Cc1nc2c(B(O)OCO)cc(/C=N/O/C=N\O)cc2s1: 0.0
N#Cc1nc2c(B(O)OCO)cc(/C=N\O/C=N\O)cc2s1: 0.4

C12H10N2O2 (±0.7 kcal/mol)

CC(=O)Oc1ccc(-c2ccccc2)nn1: 0.0
N#Cc1ccc(CC(=O)/N=C\[C@@H]2CO2)cc1: 27.3
O=[N+]([O-])c1ccc2ccc(C3CC3)cc2n1: 60.1